**Reaction thermochemistry (calculated, isolated molecules, 298.15 K, from a machine-learned potential, ±3 kJ/mol)**

| reaction | type | ΔH (kJ/mol) | ΔG (kJ/mol) |
| --- | --- | --- | --- |
| CC(C)CCCCC(F)(F)F + chlorine (ClCl) ⇌ CC(C)(Cl)CCCCC(F)(F)F + hydrogen chloride (Cl) | chlorination of a saturated carbon | -138.1 | -132.0 |
| CC(C)CCCCC(F)(F)F + methane (C) ⇌ CC(F)(F)F + CCCCC(C)C | exchange of groups with methane | 10.0 | 2.4 |
| CC(C)CCCCC(F)(F)F + chlorine (ClCl) ⇌ CC(C)CCC(Cl)CC(F)(F)F + hydrogen chloride (Cl) | chlorination of a saturated carbon | -120.9 | -114.6 |
| CC(C)CCCCC(F)(F)F + methane (C) ⇌ ethane (CC) + CCCCCCC(F)(F)F | exchange of groups with methane | 16.4 | 10.9 |